Computed forces (kJ/mol/nm, ±9) and positions (nm), distorted molecules. Atoms in the order of the SMILES, hydrogens last

# C=C(C)C/C(=N\O)[C@@H]1CO1

Energy above the relaxed shape: 76.6 kJ/mol

21
forces, positions
C 2454 -2565 -980 0.1382 0.0383 -0.1136
C -1068 1520 -1104 0.0678 -0.0726 -0.0832
C 2069 2668 929 0.1056 -0.2127 -0.1230
C 857 -744 1527 -0.0739 -0.0567 -0.0249
C 582 -1331 -987 -0.1061 0.0790 0.0312
N -209 1870 2487 -0.1562 0.1694 -0.0426
O -186 -919 -1829 -0.1814 0.1367 -0.1686
C -573 569 431 -0.0730 0.1140 0.1692
C 2733 924 726 0.0312 0.0453 0.2430
O -1476 -273 -198 -0.0982 0.0124 0.2715
H -1598 9 723 0.2418 0.0289 -0.1623
H -773 1507 489 0.1099 0.1359 -0.0939
H -2757 -1247 -1901 0.0466 -0.2518 -0.1945
H 563 -84 783 0.1993 -0.2112 -0.1784
H 388 -1307 785 0.1026 -0.2676 -0.0335
H -56 -368 -499 -0.1518 -0.0792 -0.0955
H -230 433 -492 -0.0802 -0.1310 0.0584
H -23 117 -169 -0.2294 0.2127 -0.2010
H 209 -242 31 -0.1049 0.2141 0.1980
H -277 -37 39 0.0942 -0.0278 0.1921
H -629 -497 -790 0.0873 0.1011 0.3231

# CC(=O)N[C@@H]1C(=O)OC[C@H]1c1ccc(C)cc1

Energy above the relaxed shape: 711.8 kJ/mol

32
forces, positions
C 2625 -1233 -2311 0.2111 -0.0058 -0.3748
C -2478 -348 -599 0.1120 0.0390 -0.2754
O 1482 555 613 -0.0098 0.0207 -0.2969
N -1193 977 704 0.1619 0.0990 -0.1649
C -3537 -10010 -7381 0.0797 0.1863 -0.0703
C -642 3500 -1766 0.1271 0.3138 -0.0543
O 1090 384 317 0.1771 0.3810 -0.1403
O -299 742 2390 0.0698 0.3547 0.0543
C -2381 6614 5608 0.0068 0.2346 0.1173
C 5443 -2527 3494 0.0576 0.1207 0.0565
C -3910 -878 -9852 -0.0092 -0.0015 0.1109
C -530 -3651 6670 -0.0939 -0.0633 -0.0118
C 7037 8060 4444 -0.1788 -0.1947 0.0377
C -806 -2024 -2473 -0.1839 -0.2177 0.1789
C 2478 -1714 -3069 -0.2714 -0.3409 0.2101
C -1205 -597 -1765 -0.0950 -0.1613 0.2707
C 2433 945 3411 -0.0189 -0.0538 0.2314
H -1098 225 -371 0.3178 -0.0015 -0.3373
H -551 813 1191 0.2034 -0.1107 -0.4168
H -173 158 1559 0.2078 0.0467 -0.4758
H 853 386 138 0.2590 0.1166 -0.1700
H 2983 1711 1079 -0.0386 0.1637 -0.1291
H 819 -1017 -1208 -0.1037 0.2600 0.1193
H 603 -1042 -965 0.0198 0.2603 0.2272
H -2217 899 116 0.1756 0.0989 0.0870
H 225 -41 -67 -0.0975 -0.0270 -0.1133
H -4737 -2573 -4664 -0.2382 -0.2120 -0.0337
H -742 1293 38 -0.2022 -0.4325 0.1892
H -1423 24 2381 -0.2808 -0.3562 0.3110
H 604 971 1456 -0.3544 -0.3661 0.1363
H 8 109 1152 -0.0825 -0.2133 0.3616
H -761 -713 -270 0.0512 -0.0038 0.3040

# NC(=O)CC(=O)/N=C/B(O)O

Energy above the relaxed shape: 822.6 kJ/mol

18
forces, positions
N 1421 6272 603 -0.2323 -0.0649 -0.2631
C 4358 6742 792 -0.2079 -0.1536 -0.1658
O -1566 -8965 -1066 -0.1982 -0.2653 -0.1791
C -9608 11810 -6597 -0.1153 -0.1104 -0.0377
C 5183 8816 -3776 -0.0334 -0.0009 -0.0513
O -1553 -5072 3523 -0.0306 0.1042 -0.1453
N -469 1593 4497 0.0845 0.0195 0.0250
C -6426 -3820 -9994 0.0948 0.1184 0.1388
B 1430 4065 6504 0.2181 0.1095 0.2016
O 3577 -6115 -5674 0.3027 0.0164 0.2114
O -2924 176 -2986 0.2198 0.1983 0.3136
H -447 -868 -846 -0.2721 -0.0899 -0.3491
H -1831 -4616 1037 -0.1775 0.0509 -0.2667
H 801 -257 -371 -0.1983 -0.0663 0.0286
H 4652 -12125 6859 -0.0928 -0.1814 0.0054
H 262 237 1026 0.0090 0.1837 0.1268
H -63 2350 4504 0.3004 -0.0435 0.1085
H 3205 -221 1965 0.2983 0.1947 0.3572